Vibrations (calculated, isolated molecules, harmonic):

CCCC(=O)Nc1cccc(Cl)c1, C10H12ClNO:

Vibrational wavenumbers, cm⁻¹: 12, 32, 62, 112, 124, 186, 192, 241, 256, 295, 314, 384, 393, 433, 447, 524, 571, 583, 637, 686, 695, 722, 798, 820, 866, 879, 890, 918, 921, 976, 1001, 1013, 1074, 1099, 1102, 1117, 1129, 1184, 1211, 1251, 1266, 1302, 1328, 1338, 1378, 1399, 1421, 1436, 1474, 1493, 1508, 1514, 1520, 1564, 1636, 1647, 1759, 3034, 3035, 3056, 3083, 3096, 3118, 3121, 3186, 3196, 3220, 3261, 3639
Zero-point energy: 5.529 eV
Entropy at 298.15 K (vibrations below 60 cm^-1 counted as 60): 472.6 J/(mol K)
Rotational constants (GHz): 1.713, 0.282, 0.257

CCCC(=O)Nc1cccc(OC(C)=O)c1, C12H15NO3:

Vibrational wavenumbers, cm⁻¹: 14, 21, 32, 55, 68, 81, 105, 117, 139, 206, 257, 265, 275, 298, 329, 339, 394, 438, 462, 526, 537, 568, 588, 610, 632, 684, 694, 701, 774, 797, 817, 876, 888, 896, 912, 932, 962, 980, 994, 1018, 1034, 1070, 1072, 1101, 1111, 1119, 1171, 1187, 1221, 1251, 1264, 1282, 1302, 1308, 1351, 1378, 1401, 1409, 1421, 1470, 1479, 1481, 1487, 1492, 1508, 1515, 1519, 1569, 1649, 1660, 1757, 1822, 3032, 3034, 3055, 3068, 3080, 3096, 3116, 3121, 3144, 3172, 3184, 3201, 3228, 3259, 3637
Zero-point energy: 6.916 eV
Entropy at 298.15 K (vibrations below 60 cm^-1 counted as 60): 545.9 J/(mol K)
Rotational constants (GHz): 0.948, 0.241, 0.209

CCCC(=O)Nc1cccc([N+](=O)[O-])c1, C10H12N2O3:

Vibrational wavenumbers, cm⁻¹: 12, 33, 43, 67, 110, 119, 169, 184, 235, 257, 293, 298, 352, 395, 416, 434, 522, 539, 548, 580, 631, 676, 689, 710, 752, 814, 821, 833, 887, 900, 910, 924, 946, 986, 1012, 1016, 1074, 1102, 1105, 1117, 1123, 1184, 1211, 1257, 1271, 1303, 1328, 1347, 1379, 1386, 1404, 1421, 1451, 1471, 1492, 1508, 1514, 1525, 1566, 1592, 1642, 1671, 1762, 3034, 3036, 3058, 3081, 3098, 3119, 3123, 3204, 3210, 3243, 3258, 3636
Zero-point energy: 5.853 eV
Entropy at 298.15 K (vibrations below 60 cm^-1 counted as 60): 500.3 J/(mol K)
Rotational constants (GHz): 1.518, 0.249, 0.225